Calculated reaction enthalpies from bond strengths (isolated molecules, 298.15 K, bond dissociation enthalpies in kcal/mol, ±0.6 kcal/mol)

COC(=O)CS(=O)(=O)NCC1CC1 + hydrogen bromide, Br -> BrCC1CC1 + COC(=O)CS(N)(=O)=O: ΔH 0.1 kcal/mol
  broken: C-N in COC(=O)CS(=O)(=O)NCC1CC1 90.2, Br-H in hydrogen bromide, Br 87.2
  formed: C-Br in BrCC1CC1 68.8, N-H in COC(=O)CS(N)(=O)=O 108.5